Bond dissociation enthalpies of CCC(C)CCC(C)=O (computed, isolated molecules, 298.15 K, ±0.5 kcal/mol):

bond,radicals formed,bond dissociation enthalpy (kcal/mol)
C-C,[CH3] + [CH2]C(C)CCC(C)=O,88.9
C-C,[CH2]C + C[CH]CCC(C)=O,86.6
C-C,CC[CH]CCC(C)=O + [CH3],87.5
C-C,C[CH]CC + [CH2]CC(C)=O,86.9
C-C,[CH2]C(C)CC + [CH2]C(C)=O,83.5
C-C,[CH2]CC(C)CC + C[C]=O,83.6
C-C,CCC(C)CC[C]=O + [CH3],84.3
C-H,[CH2]CC(C)CCC(C)=O + [H],101.1
C-H,C[CH]C(C)CCC(C)=O + [H],98.5
C-H,CC[C](C)CCC(C)=O + [H],97.0
C-H,[CH2]C(CC)CCC(C)=O + [H],101.2
C-H,CCC(C)[CH]CC(C)=O + [H],98.9
C-H,CCC(C)C[CH]C(C)=O + [H],91.1
C-H,[CH2]C(=O)CCC(C)CC + [H],96.8